## Computed electron affinities of radicals (isolated molecules, 298.15 K, ±1.8 kJ/mol)

radical	anion	electron affinity (kJ/mol)
[CH2]C(=O)C(C)(C)CSC	[CH2-]C(=O)C(C)(C)CSC	206
[C]#CPC	[C-]#CPC	294